## Proton affinities (computed, gas phase, 298.15 K, ±0.4 kcal/mol)

### OCC(O)Br

{"ion_formed": "OC(Br)C[OH2+]", "atom": "O", "proton_affinity_kcal_per_mol": 183.5}
{"ion_formed": "OCC([OH2+])Br", "atom": "O", "proton_affinity_kcal_per_mol": 179.8}

### CSCCC(C)C

{"ion_formed": "C[SH+]CCC(C)C", "atom": "S", "proton_affinity_kcal_per_mol": 203.8}

### CC(Cl)C=O

{"ion_formed": "CC(Cl)C=[OH+]", "atom": "O", "proton_affinity_kcal_per_mol": 184.1}

### C#Cc1ccccc1O

{"ion_formed": "C#Cc1ccccc1[OH2+]", "atom": "O", "proton_affinity_kcal_per_mol": 179.4}

### Cc1ccc(N)cc1

{"ion_formed": "Cc1ccc([NH3+])cc1", "atom": "N", "proton_affinity_kcal_per_mol": 212.7}

### CC(=O)N1C=CC=CC1

{"ion_formed": "CC(=[OH+])N1C=CC=CC1", "atom": "O", "proton_affinity_kcal_per_mol": 214.7}